# Computed geometry (isolated molecules, Å, at the energy minimum)

## NCN(N)[C@H]1CCCC[C@H]1C(F)(F)F, C8H16F3N3

30
C8H16F3N3
H 1.1995 0.8746 1.3694
H 0.0602 2.1731 1.0649
C -2.3205 -1.0164 0.3953
N -1.8935 0.7779 1.7698
H -3.4016 -1.1147 2.0745
H -1.2511 1.1026 2.4774
C 0.3909 -0.7071 -0.8582
F 1.8671 -2.5441 -0.8162
N -1.2352 -0.2128 0.9804
H -0.9555 0.9298 -0.7785
H -0.3361 -1.2732 -1.4405
H 3.0005 0.3922 -0.5502
H 2.2500 2.6742 0.0500
H 1.8656 -0.8140 -2.4294
H -1.8934 -1.7182 -0.3124
N -3.0753 -1.7591 1.3658
H 2.9377 1.3869 -1.9937
C 1.3443 -0.0450 -1.8631
H 0.7228 0.5052 -2.5742
C 1.5608 1.9902 -0.4455
F 1.8895 -1.2902 0.9291
H -3.0069 -0.3543 -0.1517
C -0.3502 0.3722 -0.0367
C 1.0920 -1.7755 -0.0306
H -2.4577 -2.4124 1.8303
H 0.9730 2.5879 -1.1491
H -2.1530 1.5781 1.1918
F 0.2279 -2.6074 0.5616
C 2.3236 0.9261 -1.2193
C 0.6248 1.3734 0.5890

Rotational constants (GHz): 0.904, 0.604, 0.436

## CCc1cc(C)cc(OC)c1, C10H14O

25
C10H14O
C -1.8717 1.7335 1.0369
H 0.5712 2.3102 -0.0442
C -2.9104 1.9411 -0.0642
C 1.1757 -1.0132 -0.2540
C 0.3873 1.2490 0.0577
O 2.4903 0.9283 -0.8976
H -0.3436 -3.4350 -0.5687
C 1.3711 0.3563 -0.3747
H -1.8987 -0.9789 1.1708
H -3.6891 2.6327 0.2553
H -1.4232 2.6919 1.3013
H 1.9290 -1.7157 -0.5793
H -2.4402 2.3447 -0.9603
C 3.5161 0.0554 -1.3239
C -0.7904 0.7773 0.6125
H 3.8890 -0.5503 -0.4960
C -0.9821 -0.6046 0.7311
H -3.3810 0.9959 -0.3329
H 0.6287 -3.4650 0.8962
H -1.1138 -3.2094 1.0002
H -2.3611 1.3510 1.9340
C -0.0137 -1.4998 0.3031
C -0.2235 -2.9840 0.4169
H 3.1706 -0.6014 -2.1242
H 4.3135 0.6899 -1.6959

Rotational constants (GHz): 1.466, 0.792, 0.542

## CN(C)[C@H](OC(=O)c1nnno1)C(F)(F)F, C6H7F3N4O3

23
C6H7F3N4O3
N -1.3489 -2.5992 -1.2432
C 1.3879 -0.2067 1.9127
H -0.3239 1.5362 2.9062
H -0.8859 2.1971 1.3658
C 2.0713 0.8938 -0.8684
O -2.8775 -1.4157 -2.2757
C -0.4841 1.3123 1.8544
O -1.7364 0.9394 -1.3535
N 0.7931 0.9520 1.2523
C -1.1634 -0.0999 -1.1871
O 0.0401 -0.2880 -0.6569
F 2.8393 1.8878 -0.4392
H 2.3993 -0.3737 1.5589
N -2.2882 -3.4322 -1.8138
F 1.8630 1.0659 -2.1766
C 0.7241 0.9110 -0.1474
H 1.4303 0.0051 2.9781
N -3.1772 -2.7913 -2.4155
H 0.1823 1.7796 -0.5134
H 0.8013 -1.1175 1.7583
F 2.7427 -0.2457 -0.7191
C -1.7658 -1.4151 -1.5609
H -1.2235 0.5050 1.7842

Rotational constants (GHz): 0.938, 0.310, 0.290

## NC(=O)COC(=O)[C@H]1CNCC1(N)N, C7H14N4O3

28
C7H14N4O3
N 1.1455 2.4077 1.7310
C 1.3750 0.2060 2.7762
H -1.9369 -0.0621 -2.9020
H 1.1049 3.4074 1.8150
H -0.1881 -3.1942 -0.8261
O -0.9220 -0.5518 1.6206
H -1.5106 -2.3315 -0.0073
C 0.0937 -0.6361 0.9760
C 1.3971 1.7219 2.8633
H -0.6972 2.0746 -1.3662
O 1.6478 2.2362 3.9375
C -0.7390 -2.2577 -0.7812
H -2.4582 -0.3483 -1.2158
H 2.3032 -0.1619 3.2011
H 0.5813 -0.4694 -3.0995
C 0.1653 -1.0602 -0.4630
H 0.5312 -0.1567 3.3571
C -0.3607 0.0929 -1.4062
H 1.2033 -1.2603 -0.7148
N -0.5021 1.3503 -0.6852
N 0.5189 0.3625 -2.5250
C -1.6578 -0.5113 -1.9509
H -1.2869 1.3016 -0.0450
H 0.8175 1.9720 0.8786
N -1.2962 -1.9144 -2.0928
H -2.0899 -2.4956 -2.3243
O 1.3112 -0.2997 1.4389
H 1.4500 0.5781 -2.1901

Rotational constants (GHz): 1.491, 0.408, 0.362

## CP(C)[C@H](N1NC[C@]2(/C=N/O)CCN[C@H]12)n1ccnn1, C11H20N7OP

40
C11H20N7OP
C -2.7140 -2.7487 -0.8830
C 0.1730 0.3189 -2.4893
N -2.3443 -0.6926 -0.3168
H 0.0137 1.6383 -5.1339
N 0.5189 -0.4896 0.9842
H 0.1890 -1.9722 -1.3430
H 1.9493 -1.9968 -1.5175
H -2.4100 1.7435 0.9593
H 0.5579 0.9327 3.3433
C 0.5046 0.5980 0.0007
P -1.6904 0.1888 2.6751
H -0.5013 -1.7902 2.1565
H 2.2189 -1.4513 0.6788
C -1.8539 -2.7936 0.1849
H -0.8113 2.2395 1.5922
H 3.1745 2.4695 -0.3997
H -0.5086 0.9661 -0.1378
C -0.3171 0.5236 3.8452
H -2.2818 2.4871 2.5532
N -1.6502 -1.4978 0.5041
H 3.1889 0.0673 -0.8980
H -0.8650 -0.0091 -2.4399
C -0.7453 -0.9425 1.5156
O -0.4231 1.1363 -4.4426
H 1.7291 2.6945 -1.3862
C 1.1167 -1.4909 -1.0308
N 0.6002 0.9634 -3.5002
C 2.2521 1.9972 -0.7307
C 1.0782 0.0110 -1.3368
C -1.7847 1.8209 1.8466
H 2.7848 0.7641 -2.4789
C 2.4568 0.6663 -1.4475
H -1.3753 -3.5950 0.7160
N -2.9900 -1.4479 -1.1636
N 1.3989 1.6839 0.4217
H -0.6732 1.2396 4.5856
H -3.1462 -3.5507 -1.4521
H 1.9718 1.3104 1.1696
H -0.0403 -0.3906 4.3693
N 1.2486 -1.6015 0.4264

Rotational constants (GHz): 0.416, 0.290, 0.225

## CP(C)[C@H](N1NC[C@@]2(/C=N/O)CCN[C@H]12)n1ccnn1, C11H20N7OP

40
C11H20N7OP
N 1.6261 -2.9711 -1.5231
H 3.5121 -0.1301 -2.2573
O 2.2551 -4.0839 -0.9406
H 2.7361 -1.9198 -0.1545
H 4.0220 0.2787 0.0381
N -1.7940 1.3171 -0.0110
H 1.7863 1.0861 1.3043
C 0.8848 0.2083 -0.3042
C 0.2531 -0.7194 -2.2950
C -2.6115 2.7290 -1.4106
C -2.4024 1.2173 3.0507
H 0.2968 -1.5015 -3.0472
H -2.3584 1.2675 4.1383
H 2.3717 1.2185 -2.3026
H -1.9088 -1.6249 2.8965
N 1.9865 0.3722 0.6164
C -2.6275 1.4006 -1.0716
C 2.6976 0.3546 -1.7241
H 3.2893 1.8563 -0.2409
H -2.2103 -0.5490 0.7400
N -1.2809 2.5269 0.2842
C 3.1095 0.7814 -0.2800
P -0.8110 0.5365 2.4442
H 1.8895 -4.8158 -1.4417
H -0.0144 0.2289 -2.7621
C -1.3497 0.1191 0.6990
N -0.7693 -1.0926 -1.2785
H 0.5583 1.1818 -0.7050
N -1.7779 3.3864 -0.5600
H -3.1367 3.2442 -2.1934
H -0.1554 -1.7819 2.6402
H -3.1154 0.5356 -1.4785
H -2.5399 2.2253 2.6659
H -3.2529 0.5960 2.7641
C 2.0191 -1.8949 -0.9700
H -0.6985 -2.0994 -1.1802
N -0.2806 -0.5946 0.0347
C -0.9348 -1.1743 3.0953
H -0.7707 -1.1502 4.1722
C 1.5071 -0.5649 -1.4520

Rotational constants (GHz): 0.468, 0.248, 0.215